Conformers (computed, isolated molecules, atoms numbered as in the SMILES, hydrogens last, from a machine-learned potential, ±0.1 kcal/mol)

C=CO[C@H](/C=C\B(O)O)c1ccc(C)cc1

conformer: shape, relative energy (kcal/mol)
1: C1-C2-O3-C4 -2°; C2-O3-C4-C5 -166°; O3-C4-C5-C6 -11°; C5-C6-B7-O8 -91°; C6-B7-O8-H23 -176°, 0.00
2: C1-C2-O3-C4 -6°; C2-O3-C4-C5 -161°; O3-C4-C5-C6 5°; C5-C6-B7-O8 -94°; C6-B7-O8-H23 9°, 0.60
3: C1-C2-O3-C4 -6°; C2-O3-C4-C5 -162°; O3-C4-C5-C6 1°; C5-C6-B7-O8 -97°; C6-B7-O8-H23 7°, 1.34

N#CC[C@H](CO)Cc1ccc(C(F)(F)F)cc1

1: C2-C3-C4-C5 66°; C3-C4-C5-O6 60°; C4-C5-O6-H23 -173°; C3-C4-C7-C8 -56°; C4-C7-C8-C9 -75°, 0.00
2: C2-C3-C4-C5 -173°; C3-C4-C5-O6 -63°; C4-C5-O6-H23 179°; C3-C4-C7-C8 -176°; C4-C7-C8-C9 -98°, 0.80
3: C2-C3-C4-C5 66°; C3-C4-C5-O6 173°; C4-C5-O6-H23 174°; C3-C4-C7-C8 -59°; C4-C7-C8-C9 -74°, 0.86
4: C2-C3-C4-C5 -61°; C3-C4-C5-O6 -62°; C4-C5-O6-H23 168°; C3-C4-C7-C8 -62°; C4-C7-C8-C9 109°, 1.13
5: C2-C3-C4-C5 -178°; C3-C4-C5-O6 -178°; C4-C5-O6-H23 -72°; C3-C4-C7-C8 59°; C4-C7-C8-C9 -94°, 1.20

CC(=O)[C@H]1CCC(=O)[C@H](C(C)(C)C)C1

1: C1-C2-C4-C5 -176°; C7-C9-C10-C11 172°, 0.00
2: C1-C2-C4-C5 50°; C7-C9-C10-C11 -63°, 0.57
3: C1-C2-C4-C5 60°; C7-C9-C10-C11 -60°, 3.36
4: C1-C2-C4-C5 173°; C7-C9-C10-C11 177°, 3.37
5: C1-C2-C4-C5 67°; C7-C9-C10-C11 -63°, 3.67

O=C(O)C1=C[C@H]2CC[C@@H]1C2

1: O1-C2-O3-H11 0°; O1-C2-C4-C5 -171°, 0.00
2: O1-C2-O3-H11 -175°; O1-C2-C4-C5 -154°, 4.48
3: O1-C2-O3-H11 180°; O1-C2-C4-C5 12°, 5.68

O=CC[C@H](CCc1ccccc1)c1ccccc1

1: O1-C2-C3-C4 12°; C2-C3-C4-C5 -166°; C3-C4-C5-C6 178°; C4-C5-C6-C7 -61°; C5-C6-C7-C8 -69°, 0.00
2: O1-C2-C3-C4 127°; C2-C3-C4-C5 -65°; C3-C4-C5-C6 175°; C4-C5-C6-C7 -60°; C5-C6-C7-C8 114°, 0.06
3: O1-C2-C3-C4 113°; C2-C3-C4-C5 -175°; C3-C4-C5-C6 175°; C4-C5-C6-C7 -178°; C5-C6-C7-C8 83°, 1.23
4: O1-C2-C3-C4 -138°; C2-C3-C4-C5 178°; C3-C4-C5-C6 62°; C4-C5-C6-C7 56°; C5-C6-C7-C8 -116°, 1.46

CC(=O)OOCS

1: C1-C2-O4-O5 179°; C2-O4-O5-C6 -113°; O4-O5-C6-S7 65°; O5-C6-S7-H13 62°, 0.00
2: C1-C2-O4-O5 175°; C2-O4-O5-C6 89°; O4-O5-C6-S7 -179°; O5-C6-S7-H13 75°, 0.65
3: C1-C2-O4-O5 -177°; C2-O4-O5-C6 -86°; O4-O5-C6-S7 -66°; O5-C6-S7-H13 -69°, 0.68
4: C1-C2-O4-O5 -3°; C2-O4-O5-C6 -125°; O4-O5-C6-S7 72°; O5-C6-S7-H13 -82°, 0.70
5: C1-C2-O4-O5 -176°; C2-O4-O5-C6 -87°; O4-O5-C6-S7 -177°; O5-C6-S7-H13 76°, 1.07